**Effects of one substituent, computed (isolated molecules, 298.15 K, ±3 kJ/mol)**

**Addition of methanol to the carbonyl group with CO**

substituent: molecule; product; reaction enthalpy (kJ/mol)
phenyl: Nc1ccc(CC(=O)Cc2ccccc2)cc1; COC(O)(Cc1ccccc1)Cc1ccc(N)cc1; -39
4-pyridyl: Nc1ccc(CC(=O)Cc2ccncc2)cc1; COC(O)(Cc1ccncc1)Cc1ccc(N)cc1; -37
methylsulfonyl: CS(=O)(=O)CC(=O)Cc1ccc(N)cc1; COC(O)(Cc1ccc(N)cc1)CS(C)(=O)=O; -51
H: CC(=O)Cc1ccc(N)cc1; COC(C)(O)Cc1ccc(N)cc1; -42
carbamoyl: NC(=O)CC(=O)Cc1ccc(N)cc1; COC(O)(CC(N)=O)Cc1ccc(N)cc1; -49

**Deprotonation enthalpy**

substituent: molecule; product; deprotonation enthalpy (kJ/mol)
hydroxy: CC#CCC(=O)C(O)O; CC#CCC(=O)C([O-])O; 1466
fluoro: CC#CCC(=O)C(O)F; CC#CCC(=O)C([O-])F; 1434
H: CC#CCC(=O)CO; CC#CCC(=O)C[O-]; 1529
ethynyl: C#CC(O)C(=O)CC#CC; C#CC([O-])C(=O)CC#CC; 1494
4-methylphenyl: CC#CCC(=O)C(O)c1ccc(C)cc1; CC#CCC(=O)C([O-])c1ccc(C)cc1; 1498